# Calculated enthalpies of isomers of C9H18N6O4S (gas phase, 298.15 K, machine-learned potential, ±0.3 kcal/mol)

isomer,enthalpy above the lowest of these (kcal/mol)
CO[C@H]1[C@H](C(N)=O)S[C@@H](N)[C@](N)(/C=N/O)[C@H]1N/C=N\O,0.0
CO[C@H]1[C@H](C(N)=O)S[C@@H](N)[C@](N)(/C=N/O)[C@@H]1N/C=N\O,0.9
CO[C@H]1[C@H](C(N)=O)S[C@H](N)[C@](N)(/C=N\O)[C@H]1N/C=N/O,2.3
CO[C@H]1[C@H](C(N)=O)S[C@H](N)[C@@](N)(/C=N\O)[C@@H]1N/C=N\O,3.4